Reaction energies, calculated (gas phase, 298.15 K, ±0.03 eV)

{"reaction": "CCC1CC(=O)N(O)C1 + chlorine (ClCl) -> O=C1CC(CCCl)CN1O + hydrogen chloride (Cl)", "type": "chlorination of a saturated carbon", "heat_of_reaction_ev": -1.226, "gibbs_energy_of_reaction_ev": -1.200}
{"reaction": "CCC1CC(=O)N(O)C1 + methane (C) -> ethane (CC) + CC1CC(=O)N(O)C1", "type": "exchange of groups with methane", "heat_of_reaction_ev": 0.121, "gibbs_energy_of_reaction_ev": 0.085}
{"reaction": "CCC1CC(=O)N(OC)C1 + chlorine (ClCl) -> CCC1CC(=O)N(OC)C1Cl + hydrogen chloride (Cl)", "type": "chlorination of a saturated carbon", "heat_of_reaction_ev": -1.394, "gibbs_energy_of_reaction_ev": -1.355}
{"reaction": "CCC1CC(=O)N(OC)C1 + methane (C) -> ethane (CC) + CON1CC(C)CC1=O", "type": "exchange of groups with methane", "heat_of_reaction_ev": 0.121, "gibbs_energy_of_reaction_ev": 0.083}
{"reaction": "CCC1CC(=O)N([N+](=O)[O-])C1 + methane (C) -> ethane (CC) + CC1CC(=O)N([N+](=O)[O-])C1", "type": "exchange of groups with methane", "heat_of_reaction_ev": 0.120, "gibbs_energy_of_reaction_ev": 0.086}
{"reaction": "CCC1CC(=O)N([N+](=O)[O-])C1 + chlorine (ClCl) -> CCC1CC(=O)N([N+](=O)[O-])C1Cl + hydrogen chloride (Cl)", "type": "chlorination of a saturated carbon", "heat_of_reaction_ev": -1.280, "gibbs_energy_of_reaction_ev": -1.236}
{"reaction": "CCC1CC(=O)N(c2ccccc2)C1 + chlorine (ClCl) -> CCC1CN(c2ccccc2)C(=O)C1Cl + hydrogen chloride (Cl)", "type": "chlorination of a saturated carbon", "heat_of_reaction_ev": -1.196, "gibbs_energy_of_reaction_ev": -1.155}
{"reaction": "CCC1CC(=O)N(c2ccccc2)C1 + methane (C) -> ethane (CC) + CC1CC(=O)N(c2ccccc2)C1", "type": "exchange of groups with methane", "heat_of_reaction_ev": 0.120, "gibbs_energy_of_reaction_ev": 0.082}
{"reaction": "CCC1CNC(=O)C1 + chlorine (ClCl) -> CCC1CC(=O)NC1Cl + hydrogen chloride (Cl)", "type": "chlorination of a saturated carbon", "heat_of_reaction_ev": -1.449, "gibbs_energy_of_reaction_ev": -1.408}
{"reaction": "CCC1CNC(=O)C1 + methane (C) -> ethane (CC) + CC1CNC(=O)C1", "type": "exchange of groups with methane", "heat_of_reaction_ev": 0.118, "gibbs_energy_of_reaction_ev": 0.083}
{"reaction": "CCN1CC(C#N)CC1=O + water (O) -> CCN1CC(C(N)=O)CC1=O", "type": "addition of water to the C≡N bond", "heat_of_reaction_ev": -0.800, "gibbs_energy_of_reaction_ev": -0.326}
{"reaction": "CCN1CC(C#N)CC1=O + chlorine (ClCl) -> CCN1C(=O)CC(C#N)C1Cl + hydrogen chloride (Cl)", "type": "chlorination of a saturated carbon", "heat_of_reaction_ev": -1.383, "gibbs_energy_of_reaction_ev": -1.353}
{"reaction": "CCN1CC(C(=O)O)CC1=O + methylamine (CN) -> CCN1CC(C(=O)NC)CC1=O + water (O)", "type": "condensation of the acid with methylamine", "heat_of_reaction_ev": -0.288, "gibbs_energy_of_reaction_ev": -0.268}
{"reaction": "CCN1CC(C(=O)O)CC1=O -> CCN1CCCC1=O + carbon dioxide (O=C=O)", "type": "loss of carbon dioxide", "heat_of_reaction_ev": -0.284, "gibbs_energy_of_reaction_ev": -0.739}
{"reaction": "CCN1CC(C(=O)OC)CC1=O + methane (C) -> ethane (CC) + COC(=O)C1CC(=O)N(C)C1", "type": "exchange of groups with methane", "heat_of_reaction_ev": 0.186, "gibbs_energy_of_reaction_ev": 0.143}
{"reaction": "CCN1CC(C(=O)OC)CC1=O + chlorine (ClCl) -> CCN1CC(C(=O)OCCl)CC1=O + hydrogen chloride (Cl)", "type": "chlorination of a saturated carbon", "heat_of_reaction_ev": -1.217, "gibbs_energy_of_reaction_ev": -1.179}